## Calculated conformers of CC(F)(F)[C@H]1CC[C@H](S)[C@@H]1C(=O)O (isolated molecules, atoms numbered as in the SMILES, hydrogens last, ±0.004 eV)

conformer,shape,energy above the lowest (eV)
1,C1-C2-C5-C6 -178°; C7-C8-S9-H23 176°; C8-C10-C11-O12 -126°; C10-C11-O13-H25 179°,0.000
2,C1-C2-C5-C6 -178°; C7-C8-S9-H23 -58°; C8-C10-C11-O12 -117°; C10-C11-O13-H25 -177°,0.002
3,C1-C2-C5-C6 60°; C7-C8-S9-H23 -54°; C8-C10-C11-O12 -66°; C10-C11-O13-H25 -178°,0.020
4,C1-C2-C5-C6 71°; C7-C8-S9-H23 179°; C8-C10-C11-O12 -119°; C10-C11-O13-H25 179°,0.024
5,C1-C2-C5-C6 174°; C7-C8-S9-H23 -54°; C8-C10-C11-O12 -64°; C10-C11-O13-H25 -178°,0.025